# Electron affinities of radicals (computed, gas phase, 298.15 K, machine-learned potential, ±1.8 kJ/mol)

radical,anion,electron affinity (kJ/mol)
NC[N]C(=O)NCF,NC[N-]C(=O)NCF,283
NCNC(=O)[N]CF,NCNC(=O)[N-]CF,280
NC[N]C(=O)N[N+](=O)[O-],NC[N-]C(=O)N[N+](=O)[O-],347
[NH]CNC(N)=O,[NH-]CNC(N)=O,161
NC[N]C(N)=O,NC[N-]C(N)=O,250
[NH]C(=O)NCN,[NH-]C(=O)NCN,264
[NH]NC(=O)NCF,[NH-]NC(=O)NCF,122
N[N]C(=O)NCF,N[N-]C(=O)NCF,170
NNC(=O)[N]CF,NNC(=O)[N-]CF,286